**Conformers, calculated (gas phase, atoms numbered as in the SMILES, hydrogens last, ±0.004 eV)**

N[C@@H]1Oc2ncsc2C[C@@H]1C(=O)O

conformer: shape | energy above the lowest (eV)
- 1: H14-N1-C2-O3 -59°; C9-C10-C11-O12 0°; C10-C11-O13-H21 180° | 0.000
- 2: H14-N1-C2-O3 -64°; C9-C10-C11-O12 89°; C10-C11-O13-H21 -3°; hydrogen bond O13-H···N1 1.83 Å | 0.033
- 3: H14-N1-C2-O3 -58°; C9-C10-C11-O12 4°; C10-C11-O13-H21 180° | 0.046
- 4: H14-N1-C2-O3 -59°; C9-C10-C11-O12 -153°; C10-C11-O13-H21 178°; hydrogen bond N1-H···O12 2.15 Å | 0.047
- 5: H14-N1-C2-O3 -63°; C9-C10-C11-O12 -177°; C10-C11-O13-H21 180° | 0.048

N[C@@H]1Oc2ncsc2C[C@H]1C(=O)O

- 1: H14-N1-C2-O3 50°; C9-C10-C11-O12 -22°; C10-C11-O13-H21 -7°; hydrogen bond O13-H···N1 1.76 Å | 0.000
- 2: H14-N1-C2-O3 -61°; C9-C10-C11-O12 48°; C10-C11-O13-H21 -178° | 0.001
- 3: H14-N1-C2-O3 59°; C9-C10-C11-O12 -6°; C10-C11-O13-H21 -180° | 0.019
- 4: H14-N1-C2-O3 -60°; C9-C10-C11-O12 -118°; C10-C11-O13-H21 178° | 0.026
- 5: H14-N1-C2-O3 -60°; C9-C10-C11-O12 165°; C10-C11-O13-H21 -179° | 0.066